# Conformers of O=C(Nc1cnccn1)c1ncn[nH]1 (calculated, gas phase, atoms numbered as in the SMILES, hydrogens last, from a machine-learned potential, ±0.4 kJ/mol)

conformer: shape, energy above the lowest (kJ/mol)
- 1: O1-C2-N3-C4 0°; C2-N3-C4-C5 0°; O1-C2-C10-N11 -180°, 0.0
- 2: O1-C2-N3-C4 0°; C2-N3-C4-C5 -180°; O1-C2-C10-N11 180°; hydrogen bond N3-H···N11 2.28 Å, 25.1